Bond strengths, calculated (isolated molecules, 298.15 K, ±0.02 eV)

**CC(N)C(=O)NCCl**

bond: radicals formed; bond dissociation enthalpy (eV)
C-C: [CH3] + N[CH]C(=O)NCCl; 3.229
C-N: C[CH]C(=O)NCCl + [NH2]; 3.564
C-C: C[CH]N + O=[C]NCCl; 3.662
C-N: CC(N)[C]=O + [NH]CCl; 4.241
C-N: CC(N)C([NH])=O + [CH2]Cl; 4.212
C-Cl: [CH2]NC(=O)C(C)N + [Cl]; 3.384
C-H: [CH2]C(N)C(=O)NCCl + [H]; 4.445
C-H: C[C](N)C(=O)NCCl + [H]; 3.706
N-H: CC([NH])C(=O)NCCl + [H]; 4.370
N-H: CC(N)C(=O)[N]CCl + [H]; 4.882
C-H: CC(N)C(=O)N[CH]Cl + [H]; 4.105

**COCC=Cc1cccc(OC)c1**

C-O: [CH3] + COc1cccc(C=CC[O])c1; 3.641
C-O: C[O] + [CH2]C=Cc1cccc(OC)c1; 2.862
C-C: [CH2]OC + [CH]=Cc1cccc(OC)c1; 4.215
C-C: [CH]=CCOC + COc1c[c]ccc1; 5.065
C-O: COCC=Cc1c[c]ccc1 + C[O]; 4.420
C-O: COCC=Cc1cccc([O])c1 + [CH3]; 2.820
C-H: [CH2]OCC=Cc1cccc(OC)c1 + [H]; 4.177
C-H: CO[CH]C=Cc1cccc(OC)c1 + [H]; 3.315
C-H: COC[C]=Cc1cccc(OC)c1 + [H]; 4.730
C-H: COCC=[C]c1cccc(OC)c1 + [H]; 4.532
C-H: COCC=Cc1[c]ccc(OC)c1 + [H]; 4.917
C-H: COCC=Cc1c[c]cc(OC)c1 + [H]; 4.881
C-H: COCC=Cc1cc[c]c(OC)c1 + [H]; 4.905
C-H: [CH2]Oc1cccc(C=CCOC)c1 + [H]; 4.237
C-H: COCC=Cc1[c]c(OC)ccc1 + [H]; 4.866

**C=CC(C)(C)CC(C)C**

C-C: [CH]=C + C[C](C)CC(C)C; 4.130
C-C: C=C[C](C)CC(C)C + [CH3]; 3.057
C-C: C=C[C](C)C + [CH2]C(C)C; 3.040
C-C: [CH2]C(C)(C)C=C + C[CH]C; 3.722
C-C: C=CC(C)(C)C[CH]C + [CH3]; 3.718
C-H: [CH]=CC(C)(C)CC(C)C + [H]; 4.793
C-H: C=[C]C(C)(C)CC(C)C + [H]; 4.645
C-H: [CH2]C(C)(C=C)CC(C)C + [H]; 4.422
C-H: C=CC(C)(C)[CH]C(C)C + [H]; 4.234
C-H: C=CC(C)(C)C[C](C)C + [H]; 4.112
C-H: [CH2]C(C)CC(C)(C)C=C + [H]; 4.409

**Fc1cccc(C2CC2)c1**

C-F: [F] + [c]1cccc(C2CC2)c1; 5.492
C-C: Fc1c[c]ccc1 + [CH]1CC1; 4.900
C-H: Fc1[c]ccc(C2CC2)c1 + [H]; 5.012
C-H: Fc1c[c]cc(C2CC2)c1 + [H]; 4.893
C-H: Fc1cc[c]c(C2CC2)c1 + [H]; 4.907
C-H: Fc1cccc([C]2CC2)c1 + [H]; 4.241
C-H: Fc1cccc(C2[CH]C2)c1 + [H]; 4.696
C-H: Fc1[c]c(C2CC2)ccc1 + [H]; 4.976

**Cc1ccc(C2CCCCC2)cc1**

C-C: [CH3] + [c]1ccc(C2CCCCC2)cc1; 4.476
C-C: Cc1cc[c]cc1 + [CH]1CCCCC1; 4.433
C-H: [CH2]c1ccc(C2CCCCC2)cc1 + [H]; 3.870
C-H: Cc1[c]cc(C2CCCCC2)cc1 + [H]; 4.865
C-H: Cc1c[c]c(C2CCCCC2)cc1 + [H]; 4.845
C-H: Cc1ccc([C]2CCCCC2)cc1 + [H]; 3.962
C-H: Cc1ccc(C2[CH]CCCC2)cc1 + [H]; 4.289
C-H: Cc1ccc(C2C[CH]CCC2)cc1 + [H]; 4.290
C-H: Cc1ccc(C2CC[CH]CC2)cc1 + [H]; 4.295

**COC(=O)CNC(=O)C(N)OC(C)=O**

C-O: [CH3] + CC(=O)OC(N)C(=O)NCC([O])=O; 3.878
C-O: C[O] + CC(=O)OC(N)C(=O)NC[C]=O; 4.397
C-C: CO[C]=O + [CH2]NC(=O)C(N)OC(C)=O; 3.743
C-N: [CH2]C(=O)OC + CC(=O)OC(N)C([NH])=O; 4.145
C-N: COC(=O)C[NH] + CC(=O)OC(N)[C]=O; 4.386
C-C: COC(=O)CN[C]=O + CC(=O)O[CH]N; 3.721
C-N: COC(=O)CNC(=O)[CH]OC(C)=O + [NH2]; 3.708
C-O: COC(=O)CNC(=O)[CH]N + CC([O])=O; 3.468
C-O: COC(=O)CNC(=O)C(N)[O] + C[C]=O; 4.307
C-C: COC(=O)CNC(=O)C(N)O[C]=O + [CH3]; 4.133
C-H: [CH2]OC(=O)CNC(=O)C(N)OC(C)=O + [H]; 4.331
C-H: COC(=O)[CH]NC(=O)C(N)OC(C)=O + [H]; 3.662
N-H: COC(=O)C[N]C(=O)C(N)OC(C)=O + [H]; 4.824
C-H: COC(=O)CNC(=O)[C](N)OC(C)=O + [H]; 4.032
N-H: COC(=O)CNC(=O)C([NH])OC(C)=O + [H]; 4.521
C-H: [CH2]C(=O)OC(N)C(=O)NCC(=O)OC + [H]; 4.285